Proton affinities, calculated (isolated molecules, 298.15 K, ±0.4 kcal/mol)

**OCc1cccnn1**

{"ion_formed": "OCc1cccn[nH+]1", "atom": "N", "proton_affinity_kcal_per_mol": 224.5}
{"ion_formed": "OCc1ccc[nH+]n1", "atom": "N", "proton_affinity_kcal_per_mol": 220.9}

**COC(CCl)OC**

{"ion_formed": "COC(CCl)[OH+]C", "atom": "O", "proton_affinity_kcal_per_mol": 195.9}